Electron affinities of radicals, calculated (isolated molecules, 298.15 K, machine-learned potential, ±0.5 kcal/mol):

| radical | anion | electron affinity (kcal/mol) |
| --- | --- | --- |
| N[CH]C(=O)CC(F)(F)F | N[CH-]C(=O)CC(F)(F)F | 34.6 |
| CC(=O)NCOC(=O)[C](N)F | CC(=O)NCOC(=O)[C-](N)F | 36.9 |
| [NH]CC(=O)CC(F)(F)F | [NH-]CC(=O)CC(F)(F)F | 39.7 |
| [CH2]C(=O)NCOC(=O)C(N)F | [CH2-]C(=O)NCOC(=O)C(N)F | 45.0 |
| [O]N=Cc1ncn[nH]1 | [O-]N=Cc1ncn[nH]1 | 61.4 |
| NCC(=O)[CH]C(F)(F)F | NCC(=O)[CH-]C(F)(F)F | 66.8 |
| CC(=O)[N]COC(=O)C(N)F | CC(=O)[N-]COC(=O)C(N)F | 74.6 |
| ON=CC1=NC=N[N]1 | ON=Cc1ncn[n-]1 | 90.2 |